A relaxed molecule: calculated positions (Å); atoms in the order of the SMILES, hydrogens last

COC/C=C(\O)Cc1ccc(OC)cc1:

Double bond: C4=C5
Aromatic bonds: C8:C9, C8:C15, C9:C10, C10:C11, C11:C14, C14:C15

atom x y z
C1 1.136 2.032 -3.756
O2 2.018 0.929 -3.642
C3 2.363 0.654 -2.283
C4 1.232 0.076 -1.482
C5 0.314 -0.753 -1.995
O6 0.280 -1.120 -3.305
C7 -0.818 -1.385 -1.238
C8 -0.816 -1.107 0.237
C9 -1.571 -0.076 0.776
C10 -1.549 0.213 2.141
C11 -0.751 -0.550 2.986
O12 -0.653 -0.365 4.331
C13 -1.428 0.677 4.890
C14 0.014 -1.593 2.461
C15 -0.022 -1.862 1.105
H16 1.589 2.926 -3.321
H17 0.186 1.835 -3.255
H18 0.964 2.193 -4.816
H19 2.727 1.572 -1.812
H20 3.200 -0.041 -2.347
H21 1.170 0.320 -0.431
H22 0.944 -0.584 -3.770
H23 -1.753 -1.045 -1.689
H24 -0.767 -2.461 -1.423
H25 -2.194 0.524 0.125
H26 -2.153 1.022 2.523
H27 -1.141 1.647 4.480
H28 -1.229 0.661 5.955
H29 -2.494 0.513 4.717
H30 0.624 -2.178 3.135
H31 0.576 -2.672 0.707